Computed heats of reaction (gas phase, 298.15 K, from a machine-learned potential, ±3 kJ/mol)

reaction,type,ΔH (kJ/mol),Gibbs energy of reaction (kJ/mol)
CC1CCC(C(=O)O)CC1 + CO -> COC(=O)C1CCC(C)CC1 + O,esterification with methanol,-20,-15
CC1CCC(C(=O)O)CC1 + ClCl -> CC1CCC(Cl)(C(=O)O)CC1 + Cl,chlorination of a saturated carbon,-121,-117